**Enthalpies of isomers (computed, gas phase, 298.15 K, from a machine-learned potential, ±0.2 kcal/mol)**

C9H15Cl:

isomer	enthalpy above the lowest of these (kcal/mol)
C=C(C)[C@H]1CC[C@H](Cl)CC1	0.0
C=C(C)[C@H]1CC[C@@H](Cl)CC1	0.1

C9H15NO:

isomer	enthalpy above the lowest of these (kcal/mol)
C=CC/C=C/N(C)C[C@@H]1CO1	0.0
C=CC/C=C\N(C)C[C@@H]1CO1	3.0

C15H21N3OS:

isomer	enthalpy above the lowest of these (kcal/mol)
CSc1ccc(/N=N/[C@@H]2CN[C@@H]3CCCOC[C@@H]23)cc1	0.0
CSc1ccc(/N=N/[C@@H]2CN[C@H]3CCCOC[C@H]32)cc1	2.2
CSc1ccc(/N=N/[C@@H]2CN[C@H]3CCCOC[C@@H]32)cc1	2.2